## Electron affinities of radicals, calculated (gas phase, 298.15 K, from a machine-learned potential, ±1.9 kJ/mol)

{"radical": "CCc1scnc1[O]", "anion": "CCc1scnc1[O-]", "electron_affinity_kj_per_mol": 205}
{"radical": "CN(CCl)C(=O)[CH]S", "anion": "CN(CCl)C(=O)[CH-]S", "electron_affinity_kj_per_mol": 189}
{"radical": "CN(CCl)C(=O)C[S]", "anion": "CN(CCl)C(=O)C[S-]", "electron_affinity_kj_per_mol": 265}
{"radical": "CC(C)C(C)[CH]C(N)=O", "anion": "CC(C)C(C)[CH-]C(N)=O", "electron_affinity_kj_per_mol": 149}
{"radical": "CC(C)C(C)CC([NH])=O", "anion": "CC(C)C(C)CC([NH-])=O", "electron_affinity_kj_per_mol": 281}
{"radical": "C1CC2[N]CNC2C1", "anion": "C1CC2[N-]CNC2C1", "electron_affinity_kj_per_mol": 94}
{"radical": "C=C(C)[CH]C(=O)O", "anion": "C=C(C)[CH-]C(=O)O", "electron_affinity_kj_per_mol": 174}
{"radical": "C=C(C)CC([O])=O", "anion": "C=C(C)CC(=O)[O-]", "electron_affinity_kj_per_mol": 336}
{"radical": "[NH]CN1CC(F)CC1=O", "anion": "[NH-]CN1CC(F)CC1=O", "electron_affinity_kj_per_mol": 149}
{"radical": "NCN1CC(F)[CH]C1=O", "anion": "NCN1CC(F)[CH-]C1=O", "electron_affinity_kj_per_mol": 211}
{"radical": "CC[N]C(=S)NF", "anion": "CC[N-]C(=S)NF", "electron_affinity_kj_per_mol": 318}
{"radical": "CCNC(=S)[N]F", "anion": "CCNC(=S)[N-]F", "electron_affinity_kj_per_mol": 284}